Calculated enthalpies of homolysis (gas phase, 298.15 K, some bonds left out, machine-learned potential, ±3 kJ/mol)

NNc1oc(F)nc1C(NN)OC=NO

| bond | radicals formed | enthalpy of homolysis (kJ/mol) |
| --- | --- | --- |
| N-N | amino radical, [NH2] + [NH]c1oc(F)nc1C(NN)OC=NO | 185.8 |
| C-N | [NH]N + NNC(OC=NO)c1[c]oc(F)n1 | 398.1 |
| C-F | NNc1o[c]nc1C(NN)OC=NO + fluorine atom, [F] | 545.8 |
| C-C | NNc1[c]nc(F)o1 + NN[CH]OC=NO | 471.1 |
| C-N | NNc1oc(F)nc1[CH]OC=NO + [NH]N | 259.3 |
| N-N | [NH]C(OC=NO)c1nc(F)oc1NN + amino radical, [NH2] | 289.6 |
| C-O | NN[CH]c1nc(F)oc1NN + [O]C=NO | 208.8 |
| C-O | NNc1oc(F)nc1C([O])NN + [CH]=NO | 412.9 |
| N-O | [N]=COC(NN)c1nc(F)oc1NN + hydroxyl radical, [OH] | 259.6 |
| N-H | [NH]Nc1oc(F)nc1C(NN)OC=NO + hydrogen atom, [H] | 345.7 |
| N-H | N[N]c1oc(F)nc1C(NN)OC=NO + hydrogen atom, [H] | 299.6 |
| C-H | NN[C](OC=NO)c1nc(F)oc1NN + hydrogen atom, [H] | 366.6 |
| N-H | N[N]C(OC=NO)c1nc(F)oc1NN + hydrogen atom, [H] | 343.2 |
| N-H | [NH]NC(OC=NO)c1nc(F)oc1NN + hydrogen atom, [H] | 347.9 |
| C-H | NNc1oc(F)nc1C(NN)O[C]=NO + hydrogen atom, [H] | 448.1 |
| O-H | NNc1oc(F)nc1C(NN)OC=N[O] + hydrogen atom, [H] | 371.9 |

NNc1onnc1O

| bond | radicals formed | enthalpy of homolysis (kJ/mol) |
| --- | --- | --- |
| N-N | amino radical, [NH2] + [NH]c1onnc1O | 178.3 |
| C-O | NNc1[c]nno1 + hydroxyl radical, [OH] | 481.5 |
| N-H | [NH]Nc1onnc1O + hydrogen atom, [H] | 337.4 |
| N-H | N[N]c1onnc1O + hydrogen atom, [H] | 292.0 |

NNc1sc2c([N+](=O)[O-])cc(S(N)(=O)=O)nc2c1Cl

| bond | radicals formed | enthalpy of homolysis (kJ/mol) |
| --- | --- | --- |
| N-N | amino radical, [NH2] + [NH]c1sc2c([N+](=O)[O-])cc(S(N)(=O)=O)nc2c1Cl | 213.6 |
| C-N | [NH]N + NS(=O)(=O)c1cc([N+](=O)[O-])c2s[c]c(Cl)c2n1 | 390.3 |
| C-S | NNc1sc2c([N+](=O)[O-])c[c]nc2c1Cl + N[S](=O)=O | 332.3 |
| N-S | NNc1sc2c([N+](=O)[O-])cc([S](=O)=O)nc2c1Cl + amino radical, [NH2] | 331.2 |
| C-Cl | NNc1[c]c2nc(S(N)(=O)=O)cc([N+](=O)[O-])c2s1 + chlorine atom, [Cl] | 423.2 |
| N-H | [NH]Nc1sc2c([N+](=O)[O-])cc(S(N)(=O)=O)nc2c1Cl + hydrogen atom, [H] | 342.4 |
| N-H | N[N]c1sc2c([N+](=O)[O-])cc(S(N)(=O)=O)nc2c1Cl + hydrogen atom, [H] | 311.8 |
| C-H | NNc1sc2c([N+](=O)[O-])[c]c(S(N)(=O)=O)nc2c1Cl + hydrogen atom, [H] | 498.3 |
| N-H | [NH]S(=O)(=O)c1cc([N+](=O)[O-])c2sc(NN)c(Cl)c2n1 + hydrogen atom, [H] | 454.8 |

NS(=O)(=O)C(C=NO)Oc1ccccc1

| bond | radicals formed | enthalpy of homolysis (kJ/mol) |
| --- | --- | --- |
| N-S | amino radical, [NH2] + O=[S](=O)C(C=NO)Oc1ccccc1 | 318.5 |
| C-S | N[S](=O)=O + ON=C[CH]Oc1ccccc1 | 220.6 |
| C-C | NS(=O)(=O)[CH]Oc1ccccc1 + [CH]=NO | 383.4 |
| N-O | [N]=CC(Oc1ccccc1)S(N)(=O)=O + hydroxyl radical, [OH] | 265.1 |
| C-O | NS(=O)(=O)[CH]C=NO + phenoxy radical, [O]c1ccccc1 | 208.5 |
| N-H | [NH]S(=O)(=O)C(C=NO)Oc1ccccc1 + hydrogen atom, [H] | 452.2 |
| C-H | NS(=O)(=O)[C](C=NO)Oc1ccccc1 + hydrogen atom, [H] | 354.6 |
| C-H | NS(=O)(=O)C([C]=NO)Oc1ccccc1 + hydrogen atom, [H] | 449.7 |
| O-H | NS(=O)(=O)C(C=N[O])Oc1ccccc1 + hydrogen atom, [H] | 351.8 |
| C-H | NS(=O)(=O)C(C=NO)Oc1[c]cccc1 + hydrogen atom, [H] | 474.1 |
| C-H | NS(=O)(=O)C(C=NO)Oc1c[c]ccc1 + hydrogen atom, [H] | 472.4 |
| C-H | NS(=O)(=O)C(C=NO)Oc1cc[c]cc1 + hydrogen atom, [H] | 476.3 |